Proton affinities, computed (isolated molecules, 298.15 K, ±2 kJ/mol)

NCCOC(=O)CC=O

ion formed          atom  proton affinity (kJ/mol)
[NH3+]CCOC(=O)CC=O  N     962.0

NCCOC(=O)CCN

ion formed         atom  proton affinity (kJ/mol)
NCCOC(=O)CC[NH3+]  N     977.0
NCCC(=O)OCC[NH3+]  N     971.9

NCCOC(=O)CCc1ccccc1

ion formed                atom  proton affinity (kJ/mol)
[NH3+]CCOC(=O)CCc1ccccc1  N     969.1

NCCOC(=O)CCl

ion formed         atom  proton affinity (kJ/mol)
[NH3+]CCOC(=O)CCl  N     925.7

NCCOC(=O)CF

ion formed        atom  proton affinity (kJ/mol)
[NH3+]CCOC(=O)CF  N     922.8

NCCOC(=O)CO

ion formed        atom  proton affinity (kJ/mol)
[NH3+]CCOC(=O)CO  N     922.5

NCCOC(=O)CON=O

ion formed           atom  proton affinity (kJ/mol)
[NH3+]CCOC(=O)CON=O  N     926.0

NCCOC(=O)C[N+](=O)[O-]

ion formed                   atom  proton affinity (kJ/mol)
[NH3+]CCOC(=O)C[N+](=O)[O-]  N     929.5

NCOC(=O)CBr

ion formed        atom  proton affinity (kJ/mol)
[NH3+]COC(=O)CBr  N     875.4
NCOC(=[OH+])CBr   O     840.7

NCOC(=O)CC(F)(F)F

ion formed              atom  proton affinity (kJ/mol)
[NH3+]COC(=O)CC(F)(F)F  N     861.1

NCOC(=O)CC(N)=O

ion formed            atom  proton affinity (kJ/mol)
NC(=O)CC(=O)OC[NH3+]  N     924.2
NCOC(=O)CC(N)=[OH+]   O     909.7

NCOC(=O)CC=O

ion formed         atom  proton affinity (kJ/mol)
[NH3+]COC(=O)CC=O  N     903.5